Calculated reaction enthalpies from bond strengths (isolated molecules, 298.15 K, bond dissociation enthalpies in kcal/mol, ±0.5 kcal/mol)

C=CCC(C)(O)C#N + hydrogen peroxide (OO) → vinyl alcohol (C=CO) + CC(O)(C#N)CO: ΔH -53.9 kcal/mol
  broken: C-C in C=CCC(C)(O)C#N 103.8, O-O in hydrogen peroxide (OO) 50.1
  formed: C-O in vinyl alcohol (C=CO) 109.7, C-O in CC(O)(C#N)CO 98.1